Vibrations of CC(C)(C)COCCCl, C7H15ClO, computed (gas phase, harmonic)

Harmonic vibrations (cm^-1): 42, 55, 86, 125, 159, 194, 220, 256, 264, 276, 334, 352, 382, 412, 455, 539, 774, 792, 805, 947, 949, 957, 960, 966, 1029, 1065, 1073, 1088, 1112, 1169, 1216, 1245, 1261, 1284, 1306, 1309, 1328, 1392, 1402, 1402, 1424, 1453, 1485, 1493, 1495, 1502, 1503, 1512, 1518, 1529, 1534, 2966, 2998, 3006, 3025, 3028, 3032, 3038, 3098, 3101, 3101, 3104, 3108, 3123, 3126, 3169
Zero-point energy: 559.0 kJ/mol
Entropy at 298.15 K (vibrations below 60 cm^-1 counted as 60): 445.2 J/(mol K)
Rotational constants (GHz): 3.874, 0.435, 0.431